Molecules relaxed and distorted, calculated positions (Å). Atoms in the order of the SMILES, hydrogens last

C[S@@](=O)CC#Cc1ccc(N)cc1:

1.824 eV higher:
Positions:
C1 -3.028 1.350 -2.211
S2 -2.389 2.951 -1.884
O3 -3.342 4.022 -2.063
C4 -2.109 2.663 -0.219
C5 -1.157 1.666 0.129
C6 -0.356 0.777 0.316
C7 0.573 -0.246 0.555
C8 1.806 -0.313 -0.123
C9 2.749 -1.317 -0.035
C10 2.525 -2.227 0.959
N11 3.340 -3.316 1.219
C12 1.415 -2.159 1.772
C13 0.357 -1.190 1.561
H14 -3.334 1.352 -3.251
H15 -2.383 0.558 -1.853
H16 -4.008 1.295 -1.646
H17 -3.126 2.484 0.292
H18 -1.878 3.661 0.235
H19 2.037 0.411 -0.991
H20 3.638 -1.257 -0.654
H21 3.433 -3.703 2.083
H22 4.434 -3.108 0.945
H23 1.229 -2.994 2.589
H24 -0.465 -1.212 2.108

Relaxed:
Positions:
C1 -3.098 1.354 -2.235
S2 -2.316 2.940 -1.929
O3 -3.370 3.969 -2.074
C4 -2.100 2.709 -0.128
C5 -1.153 1.653 0.167
C6 -0.350 0.764 0.338
C7 0.612 -0.267 0.564
C8 1.785 -0.325 -0.195
C9 2.729 -1.312 0.033
C10 2.532 -2.267 1.034
N11 3.456 -3.288 1.231
C12 1.357 -2.217 1.789
C13 0.412 -1.232 1.557
H14 -3.313 1.314 -3.299
H15 -2.418 0.553 -1.952
H16 -4.023 1.315 -1.662
H17 -3.094 2.519 0.280
H18 -1.757 3.681 0.226
H19 1.952 0.412 -0.967
H20 3.629 -1.345 -0.566
H21 3.445 -3.698 2.148
H22 4.391 -3.075 0.928
H23 1.184 -2.958 2.559
H24 -0.491 -1.201 2.149

CC#C[C@@H]1CC[C@H](CC(C)=O)C1=O:

3.278 eV higher:
Positions:
C1 3.052 -1.888 2.417
C2 1.891 -2.019 1.636
C3 0.903 -2.135 1.008
C4 -0.450 -2.154 0.202
C5 -0.162 -2.015 -1.353
C6 -0.014 -0.488 -1.447
C7 -1.103 0.075 -0.413
C8 -1.035 1.427 -0.182
C9 -1.152 2.473 -1.058
C10 -1.074 3.948 -0.706
O11 -1.566 2.137 -2.271
C12 -1.150 -0.929 0.621
O13 -1.852 -0.815 1.563
H14 3.198 -2.704 3.150
H15 3.962 -1.912 1.785
H16 3.205 -0.959 2.975
H17 -0.888 -3.068 0.626
H18 0.798 -2.597 -1.590
H19 -1.027 -2.408 -1.773
H20 -0.137 -0.084 -2.434
H21 1.016 -0.128 -1.106
H22 -2.074 -0.134 -1.081
H23 -0.001 1.595 0.430
H24 -1.695 1.657 0.746
H25 -1.173 4.640 -1.535
H26 0.137 4.072 -0.437
H27 -1.465 4.249 0.182

Relaxed:
Positions:
C1 3.128 -1.857 2.405
C2 1.892 -1.979 1.637
C3 0.865 -2.101 1.017
C4 -0.378 -2.189 0.250
C5 -0.133 -2.013 -1.257
C6 -0.031 -0.495 -1.431
C7 -1.144 0.047 -0.536
C8 -0.988 1.464 -0.029
C9 -1.210 2.510 -1.099
C10 -0.930 3.936 -0.702
O11 -1.601 2.218 -2.208
C12 -1.237 -0.960 0.603
O13 -1.876 -0.822 1.613
H14 3.210 -2.668 3.127
H15 3.996 -1.896 1.750
H16 3.152 -0.915 2.950
H17 -0.914 -3.101 0.509
H18 0.750 -2.547 -1.597
H19 -0.998 -2.391 -1.806
H20 -0.138 -0.173 -2.464
H21 0.939 -0.151 -1.064
H22 -2.093 -0.024 -1.078
H23 0.005 1.612 0.408
H24 -1.701 1.651 0.779
H25 -1.197 4.605 -1.515
H26 0.128 4.049 -0.463
H27 -1.492 4.194 0.196

C=C(C)C(=O)CCOC:

1.035 eV higher:
Positions:
C1 -2.507 -1.178 -0.158
C2 -2.086 -0.028 0.260
C3 -2.894 1.266 0.431
C4 -0.596 0.121 0.574
O5 -0.194 1.266 0.933
C6 0.389 -1.031 0.333
C7 1.732 -0.575 0.305
O8 1.907 0.048 -1.055
C9 3.257 0.594 -1.177
H10 -1.909 -2.141 -0.218
H11 -3.569 -1.311 -0.406
H12 -2.868 1.603 1.466
H13 -2.525 2.013 -0.173
H14 -3.946 0.990 0.105
H15 0.122 -1.605 -0.533
H16 0.287 -1.617 1.217
H17 2.557 -1.353 0.376
H18 1.992 0.195 1.051
H19 3.425 1.488 -0.447
H20 3.230 1.108 -2.122
H21 4.071 -0.114 -1.003

Relaxed:
Positions:
C1 -2.528 -1.189 -0.132
C2 -2.028 -0.005 0.240
C3 -2.875 1.220 0.400
C4 -0.579 0.168 0.552
O5 -0.184 1.235 0.978
C6 0.378 -1.000 0.377
C7 1.809 -0.538 0.270
O8 1.968 0.058 -0.999
C9 3.223 0.685 -1.122
H10 -1.910 -2.068 -0.237
H11 -3.583 -1.303 -0.336
H12 -2.830 1.584 1.426
H13 -2.505 2.025 -0.232
H14 -3.909 1.005 0.141
H15 0.121 -1.578 -0.508
H16 0.258 -1.659 1.242
H17 2.495 -1.387 0.373
H18 2.030 0.187 1.058
H19 3.327 1.496 -0.396
H20 3.287 1.091 -2.128
H21 4.039 -0.029 -0.971

CC(=O)NCOC(=O)/C=C/c1ccc(Cl)cc1:

0.629 eV higher:
Positions:
C1 4.682 -1.971 1.653
C2 4.171 -2.074 0.284
O3 4.810 -1.700 -0.682
N4 2.884 -2.560 0.165
C5 2.181 -2.531 -1.063
O6 1.351 -1.339 -1.244
C7 0.326 -1.259 -0.444
O8 0.046 -2.078 0.414
C9 -0.407 -0.043 -0.695
C10 -1.545 0.183 0.060
C11 -2.379 1.374 -0.076
C12 -2.184 2.424 -1.010
C13 -3.029 3.521 -1.084
C14 -4.168 3.571 -0.205
Cl15 -5.211 4.930 -0.352
C16 -4.377 2.552 0.703
C17 -3.549 1.528 0.798
H18 5.715 -2.400 1.692
H19 4.779 -0.962 2.018
H20 4.094 -2.539 2.406
H21 2.349 -2.747 0.988
H22 1.537 -3.388 -1.119
H23 2.869 -2.534 -1.889
H24 -0.065 0.597 -1.460
H25 -1.775 -0.472 0.821
H26 -1.332 2.361 -1.658
H27 -2.860 4.284 -1.793
H28 -5.216 2.632 1.360
H29 -3.689 0.689 1.491

Relaxed:
Positions:
C1 4.702 -2.011 1.674
C2 4.151 -2.068 0.273
O3 4.793 -1.715 -0.695
N4 2.872 -2.552 0.169
C5 2.177 -2.546 -1.069
O6 1.387 -1.355 -1.258
C7 0.334 -1.260 -0.428
O8 0.080 -2.087 0.420
C9 -0.436 -0.031 -0.688
C10 -1.528 0.230 0.042
C11 -2.403 1.393 -0.076
C12 -2.185 2.421 -1.002
C13 -3.042 3.505 -1.076
C14 -4.135 3.572 -0.217
Cl15 -5.206 4.926 -0.309
C16 -4.377 2.570 0.711
C17 -3.509 1.487 0.772
H18 5.709 -2.418 1.667
H19 4.765 -0.967 1.975
H20 4.092 -2.552 2.393
H21 2.338 -2.737 0.998
H22 1.515 -3.405 -1.127
H23 2.900 -2.531 -1.874
H24 -0.072 0.612 -1.475
H25 -1.792 -0.496 0.804
H26 -1.337 2.379 -1.672
H27 -2.874 4.297 -1.791
H28 -5.230 2.638 1.370
H29 -3.691 0.701 1.492

C#CCCC(=O)/C=C\[Si](C)(C)C:

0.463 eV higher:
Positions:
C1 3.957 3.565 -2.790
C2 2.977 3.077 -2.326
C3 1.806 2.386 -1.706
C4 2.152 1.043 -1.177
C5 0.983 0.380 -0.520
O6 -0.144 0.906 -0.483
C7 1.197 -0.973 0.051
C8 0.217 -1.713 0.636
Si9 -1.568 -1.257 1.063
C10 -2.184 -2.688 2.032
C11 -1.655 0.222 2.190
C12 -2.605 -1.070 -0.480
H13 4.822 4.002 -3.258
H14 1.025 2.335 -2.465
H15 1.423 3.034 -0.888
H16 2.502 0.372 -1.950
H17 2.942 1.095 -0.421
H18 2.207 -1.423 -0.104
H19 0.559 -2.679 0.993
H20 -3.237 -2.574 2.308
H21 -1.602 -2.914 2.865
H22 -2.146 -3.647 1.371
H23 -1.303 1.137 1.694
H24 -2.688 0.330 2.532
H25 -1.085 0.110 3.027
H26 -2.530 -1.939 -1.097
H27 -3.686 -0.939 -0.165
H28 -2.344 -0.143 -1.047

Relaxed:
Positions:
C1 3.966 3.553 -2.797
C2 2.985 3.050 -2.311
C3 1.815 2.411 -1.716
C4 2.146 1.032 -1.163
C5 0.953 0.360 -0.529
O6 -0.132 0.906 -0.467
C7 1.177 -1.001 0.016
C8 0.224 -1.703 0.651
Si9 -1.563 -1.242 1.061
C10 -2.193 -2.734 2.002
C11 -1.654 0.231 2.200
C12 -2.612 -1.041 -0.467
H13 4.823 4.010 -3.227
H14 1.021 2.327 -2.459
H15 1.418 3.039 -0.918
H16 2.532 0.380 -1.950
H17 2.940 1.094 -0.414
H18 2.173 -1.411 -0.122
H19 0.536 -2.686 0.996
H20 -3.230 -2.592 2.311
H21 -1.602 -2.913 2.903
H22 -2.150 -3.637 1.391
H23 -1.319 1.143 1.712
H24 -2.686 0.376 2.527
H25 -1.048 0.068 3.092
H26 -2.537 -1.920 -1.108
H27 -3.660 -0.936 -0.175
H28 -2.325 -0.164 -1.041

O=C1NC[C@@H]1c1ccc([N+](=O)[O-])cc1:

Relaxed:
Positions:
O1 -2.971 1.078 -1.334
C2 -2.515 -0.026 -1.202
N3 -3.062 -1.232 -0.876
C4 -1.802 -1.975 -0.871
C5 -1.108 -0.659 -1.316
C6 -0.038 -0.075 -0.443
C7 0.023 1.308 -0.252
C8 1.020 1.867 0.536
C9 1.951 1.026 1.124
N10 3.006 1.608 1.962
O11 3.801 0.843 2.487
O12 3.024 2.824 2.084
C13 1.918 -0.349 0.954
C14 0.915 -0.893 0.163
H15 -4.003 -1.485 -0.625
H16 -1.765 -2.790 -1.589
H17 -1.505 -2.322 0.117
H18 -0.786 -0.693 -2.357
H19 -0.723 1.940 -0.712
H20 1.080 2.930 0.701
H21 2.662 -0.966 1.432
H22 0.879 -1.964 0.019

1.360 eV higher:
Positions:
O1 -2.947 1.057 -1.323
C2 -2.510 -0.098 -1.263
N3 -3.076 -1.258 -0.884
C4 -1.798 -1.899 -0.873
C5 -1.133 -0.651 -1.294
C6 0.012 -0.089 -0.484
C7 0.038 1.284 -0.224
C8 1.004 1.850 0.524
C9 1.931 0.965 1.083
N10 2.987 1.581 1.945
O11 3.763 0.806 2.494
O12 3.014 2.787 2.132
C13 1.891 -0.323 0.929
C14 0.831 -0.850 0.242
H15 -3.970 -1.482 -0.653
H16 -1.812 -2.794 -1.636
H17 -1.545 -2.324 0.042
H18 -0.802 -0.733 -2.354
H19 -0.634 1.878 -0.700
H20 1.105 2.907 0.700
H21 2.632 -0.960 1.445
H22 0.840 -1.950 -0.028